**Enthalpies of isomers, computed (gas phase, 298.15 K, ±0.6 kcal/mol)**

**C10H9BO2S**

{"isomer": "OB(O)c1ccc(-c2ccccc2)s1", "relative_enthalpy_kcal_per_mol": 0.0}
{"isomer": "OB(O)c1ccc(-c2cccs2)cc1", "relative_enthalpy_kcal_per_mol": 3.4}
{"isomer": "OB(O)c1cccc(-c2cccs2)c1", "relative_enthalpy_kcal_per_mol": 3.6}

**C10H15NO**

{"isomer": "CC(C)(C)c1cc(C2CC2)no1", "relative_enthalpy_kcal_per_mol": 53.1}
{"isomer": "CC(C)c1oc(C2CC2)cc1N", "relative_enthalpy_kcal_per_mol": 39.2}
{"isomer": "CCc1cc(CN)cc(CO)c1", "relative_enthalpy_kcal_per_mol": 13.2}
{"isomer": "COCc1ccc(N(C)C)cc1", "relative_enthalpy_kcal_per_mol": 33.4}
{"isomer": "C=C(C)c1cc(C(C)(C)C)on1", "relative_enthalpy_kcal_per_mol": 42.2}
{"isomer": "COc1cncc(C(C)(C)C)c1", "relative_enthalpy_kcal_per_mol": 20.0}
{"isomer": "CC(=O)c1ccc(C(C)(C)C)[nH]1", "relative_enthalpy_kcal_per_mol": 0.0}
{"isomer": "CC(C)(C)c1cncc(CO)c1", "relative_enthalpy_kcal_per_mol": 13.1}